## Computed tautomers (gas phase, 298.15 K, machine-learned potential, ±0.7 kcal/mol)

tautomer A: tautomer B | ΔH (A to B) (kcal/mol) | ΔG (A to B) (kcal/mol)
C=C(O)c1cccc(OCc2ccccc2)c1: CC(=O)c1cccc(OCc2ccccc2)c1 | -13.7 | -13.5